## Computed reaction enthalpies from bond strengths (isolated molecules, 298.15 K, bond dissociation enthalpies in kJ/mol, ±2 kJ/mol)

COC(=O)c1cscc1F + water, O → methyl hydroperoxide, COO + O=Cc1cscc1F
Broken: O-C in COC(=O)c1cscc1F 419.1, O-H in water, O 496.4
Formed: O-O in methyl hydroperoxide, COO 184.3, C-H in O=Cc1cscc1F 381.7
ΔH = 915.5 - 566.0 = 349.5 kJ/mol